A molecule relaxed and distorted: computed positions (Å); atoms in the order of the SMILES, hydrogens last

CC(=O)C/C(O)=C/c1ccc(C#N)cc1

Relaxed:
Positions:
C1 0.119 4.644 -0.240
C2 -0.499 3.529 0.544
O3 -0.483 3.504 1.761
C4 -1.172 2.409 -0.229
C5 -0.747 1.048 0.251
O6 -0.838 0.842 1.585
C7 -0.352 0.090 -0.608
C8 0.058 -1.281 -0.324
C9 0.452 -2.079 -1.409
C10 0.858 -3.390 -1.235
C11 0.877 -3.940 0.049
C12 1.295 -5.297 0.243
N13 1.632 -6.395 0.400
C14 0.486 -3.164 1.140
C15 0.081 -1.850 0.959
H16 0.513 5.404 0.427
H17 -0.625 5.076 -0.910
H18 0.916 4.241 -0.865
H19 -2.247 2.526 -0.058
H20 -0.989 2.504 -1.296
H21 -0.861 1.712 2.017
H22 -0.347 0.373 -1.651
H23 0.438 -1.657 -2.405
H24 1.159 -3.990 -2.080
H25 0.500 -3.594 2.130
H26 -0.220 -1.264 1.810

8.775 eV higher:
Positions:
C1 0.120 4.538 -0.316
C2 -0.494 3.636 0.510
O3 -0.335 3.558 1.690
C4 -1.163 2.324 -0.246
C5 -0.748 0.962 0.327
O6 -0.777 0.801 1.707
C7 -0.382 0.203 -0.651
C8 0.085 -1.205 -0.263
C9 0.364 -2.139 -1.331
C10 0.968 -3.416 -1.152
C11 0.682 -3.826 0.064
C12 1.315 -5.307 0.243
N13 1.695 -6.350 0.345
C14 0.448 -3.136 0.948
C15 0.129 -1.887 1.010
H16 0.602 5.615 0.273
H17 -0.717 5.159 -1.090
H18 0.825 4.304 -0.927
H19 -2.315 2.443 -0.104
H20 -0.853 2.515 -1.301
H21 -0.898 1.782 1.974
H22 -0.198 0.311 -1.601
H23 0.538 -1.619 -2.524
H24 1.195 -3.910 -2.130
H25 0.571 -3.493 2.107
H26 -0.324 -1.304 1.813